Geometry and vibrations, calculated (gas phase, Å, at the energy minimum)

CS(=O)(=O)[C@H]1CC[C@H](CO)CC1, C8H16O3S:

28
C8H16O3S
H -2.14 2.79 -1.68
H -1.16 3.53 -2.97
C 0.10 -0.92 -1.26
C 0.70 -1.19 1.18
H -1.56 0.37 -0.77
H 1.77 -1.08 0.95
C 0.00 -1.82 -0.02
H -0.92 0.08 1.76
H 0.99 -3.09 2.14
H 1.27 -2.10 4.21
C 0.13 0.19 1.46
H -0.47 -2.22 2.65
H -0.23 2.07 0.47
C -1.13 2.98 -2.03
H 1.14 -0.80 -1.55
O -1.14 0.81 -3.45
C 0.22 1.10 0.24
C 0.59 -2.10 2.39
O 1.04 1.71 -2.68
H 0.44 -2.79 -0.25
H 0.65 0.64 2.31
H -0.43 -1.37 -2.10
H 1.26 1.27 -0.02
H -1.05 -1.99 0.22
C -0.48 0.46 -0.95
O 1.31 -1.51 3.46
S -0.35 1.44 -2.43
H -0.54 3.51 -1.29

Frequencies (harmonic, cm-1): 50, 57, 111, 134, 180, 199, 210, 226, 244, 250, 285, 316, 354, 402, 431, 454, 478, 506, 528, 568, 763, 780, 806, 822, 890, 917, 957, 965, 970, 991, 1007, 1047, 1072, 1080, 1109, 1121, 1148, 1172, 1178, 1230, 1232, 1260, 1268, 1297, 1314, 1322, 1335, 1348, 1353, 1367, 1376, 1394, 1395, 1414, 1459, 1461, 1467, 1490, 1496, 1501, 1511, 1525, 2989, 3006, 3010, 3022, 3037, 3039, 3043, 3048, 3064, 3073, 3094, 3106, 3111, 3166, 3181, 3862
Zero-point energy: 636.7 kJ/mol
Entropy at 298.15 K (vibrations below 60 cm^-1 counted as 60): 467.2 J/(mol K)
Rotational constants (GHz): 2.101, 0.390, 0.362

COC(=O)c1cccc(/C=C/CC=O)c1, C12H12O3:

27
C12H12O3
H -3.20 -2.98 -2.33
C 3.04 1.70 4.22
H -1.35 1.34 -1.76
H -2.39 -0.49 -2.29
H -0.59 3.32 -0.52
C -0.72 1.22 -0.88
H -0.25 -2.19 -0.92
H 0.89 3.07 1.45
H 2.54 1.09 4.98
C 0.54 2.20 0.92
O 2.18 1.86 3.09
C -1.81 -1.37 -2.03
H 3.96 1.21 3.93
H -1.52 -3.45 -2.48
C -0.29 2.34 -0.19
C 0.50 -0.19 0.62
H 0.82 -1.17 0.96
C -0.34 -0.07 -0.48
C 1.83 0.71 2.49
C -2.36 -2.52 -4.19
O 2.20 -0.37 2.87
H 3.23 2.70 4.59
C -2.22 -2.64 -2.70
O -2.25 -1.49 -4.81
H -2.58 -3.47 -4.71
C -0.80 -1.29 -1.17
C 0.94 0.93 1.32

Frequencies (harmonic, cm-1): 18, 40, 55, 77, 98, 110, 144, 161, 178, 207, 219, 287, 307, 328, 357, 419, 434, 512, 531, 623, 679, 692, 712, 718, 765, 817, 827, 851, 898, 919, 941, 949, 990, 1004, 1016, 1025, 1035, 1112, 1123, 1142, 1186, 1191, 1215, 1220, 1236, 1296, 1319, 1330, 1339, 1345, 1375, 1417, 1447, 1468, 1483, 1496, 1508, 1524, 1631, 1654, 1713, 1778, 1783, 2927, 3004, 3066, 3067, 3140, 3148, 3177, 3180, 3188, 3193, 3202, 3224
Zero-point energy: 561.0 kJ/mol
Entropy at 298.15 K (vibrations below 60 cm^-1 counted as 60): 512.9 J/(mol K)
Rotational constants (GHz): 1.890, 0.209, 0.191

CSc1cc(CO)nc(C(C)(C)C)c1, C11H17NOS:

31
C11H17NOS
H -1.48 3.78 0.25
H 1.53 -2.74 0.67
C -2.50 1.45 -0.67
H 3.33 -2.60 2.12
C -0.27 0.56 -0.06
H 1.23 -2.95 -2.03
C -0.44 2.33 -1.78
C 2.64 -2.48 2.95
C -1.02 1.81 -0.46
H -2.94 1.08 0.25
H -0.80 -1.35 -2.62
S 1.93 -0.83 2.96
C 1.04 -1.79 0.51
C 0.32 -1.58 -0.67
H 3.18 -2.57 3.89
H 0.44 1.25 1.85
H -0.24 -3.55 -1.28
C 0.41 0.43 1.14
H -0.99 3.21 -2.11
H -2.60 0.68 -1.43
H 0.11 3.22 0.76
H -3.05 2.33 -0.99
O -0.52 -2.25 -2.84
H 1.86 -3.24 2.91
H -0.49 1.57 -2.55
N -0.31 -0.46 -0.95
H -1.35 2.59 1.54
C 0.22 -2.67 -1.72
H 0.61 2.61 -1.65
C -0.93 2.91 0.59
C 1.08 -0.76 1.43

Frequencies (harmonic, cm-1): 37, 49, 55, 112, 136, 146, 155, 207, 228, 244, 246, 265, 279, 314, 328, 344, 364, 380, 387, 468, 484, 499, 551, 559, 631, 670, 744, 768, 798, 853, 869, 887, 950, 950, 959, 964, 976, 991, 1010, 1037, 1052, 1052, 1121, 1139, 1203, 1221, 1247, 1262, 1265, 1285, 1328, 1342, 1359, 1394, 1398, 1425, 1432, 1457, 1478, 1484, 1488, 1494, 1496, 1499, 1507, 1513, 1515, 1531, 1604, 1631, 3009, 3029, 3031, 3034, 3036, 3048, 3103, 3105, 3108, 3111, 3129, 3132, 3141, 3151, 3206, 3212, 3666
Zero-point energy: 690.1 kJ/mol
Entropy at 298.15 K (vibrations below 60 cm^-1 counted as 60): 516.9 J/(mol K)
Rotational constants (GHz): 0.740, 0.440, 0.294

N=C(Cc1ccncc1)OCN, C8H11N3O:

23
C8H11N3O
C 2.21 -0.16 -2.54
H -1.28 2.18 0.91
C -0.80 0.11 1.30
H 3.95 0.87 -2.59
C 0.60 0.18 0.77
C 0.69 -0.04 -0.72
H 1.23 -0.57 1.25
H 1.84 -1.14 -2.81
N -3.46 -0.03 2.21
H 1.05 1.15 0.99
H -1.14 -0.28 -1.07
H 1.64 0.60 -3.07
C -2.94 1.11 1.74
N 3.59 -0.04 -2.83
H 4.13 -0.74 -2.35
C -1.33 -1.07 1.79
N -0.24 -0.26 -1.55
H -3.60 1.96 1.73
C -1.63 1.23 1.28
O 1.97 0.03 -1.11
C -2.65 -1.09 2.23
H -0.74 -1.97 1.83
H -3.08 -2.01 2.62

Frequencies (harmonic, cm-1): 23, 28, 73, 95, 129, 177, 254, 327, 336, 381, 383, 441, 508, 554, 583, 678, 681, 761, 809, 816, 866, 872, 888, 937, 946, 955, 962, 982, 1005, 1009, 1092, 1105, 1120, 1191, 1193, 1236, 1244, 1260, 1274, 1312, 1370, 1385, 1387, 1443, 1446, 1476, 1518, 1534, 1612, 1650, 1679, 1704, 3057, 3092, 3103, 3150, 3173, 3174, 3190, 3193, 3514, 3535, 3625
Zero-point energy: 499.4 kJ/mol
Entropy at 298.15 K (vibrations below 60 cm^-1 counted as 60): 442.8 J/(mol K)
Rotational constants (GHz): 3.296, 0.380, 0.374

CO[C@@](O)(CCN)C(F)F, C5H11F2NO2:

21
C5H11F2NO2
F -2.27 1.27 1.05
N 0.21 -2.50 0.40
C 0.11 -0.21 1.26
H 1.62 1.47 -2.44
H -0.77 -0.48 1.84
O 0.82 0.84 -0.70
C 0.64 1.42 -1.98
H 0.25 2.44 -1.90
H -0.76 -1.34 -0.68
O -1.11 -0.44 -0.84
H 1.80 -1.16 0.36
H -0.44 -2.91 1.07
H 1.43 -1.73 1.99
C -0.35 0.42 -0.05
C -1.28 1.62 0.20
H -0.02 0.82 -2.60
H -1.73 1.98 -0.72
C 0.99 -1.43 1.04
H 0.66 0.55 1.82
F -0.59 2.63 0.78
H 0.82 -3.25 0.10

Frequencies (harmonic, cm-1): 62, 77, 103, 173, 190, 209, 227, 266, 294, 312, 381, 392, 448, 508, 563, 599, 682, 754, 803, 866, 904, 964, 994, 1046, 1096, 1109, 1119, 1130, 1184, 1190, 1204, 1214, 1258, 1302, 1337, 1385, 1394, 1420, 1435, 1472, 1480, 1514, 1518, 1524, 1528, 1656, 3026, 3027, 3068, 3105, 3111, 3117, 3125, 3149, 3478, 3504, 3591
Zero-point energy: 458.1 kJ/mol
Entropy at 298.15 K (vibrations below 60 cm^-1 counted as 60): 426.7 J/(mol K)
Rotational constants (GHz): 1.718, 1.034, 0.847

NC(=O)NC[C@@H]1CCCSCC1, C8H16N2OS:

28
C8H16N2OS
C -1.85 0.46 -0.12
S -2.56 -1.03 2.15
H -2.42 -0.33 -0.62
N 1.32 0.05 -2.15
H -2.08 1.39 -0.63
H 3.70 0.33 -2.87
C -0.36 0.19 -0.29
C -0.08 0.04 -1.79
H 1.18 -1.23 0.12
H -0.85 -0.99 3.83
N 3.39 1.08 -2.27
H -1.75 1.23 1.92
H -3.37 0.98 1.30
C 0.17 -1.01 0.49
C 2.02 1.22 -2.10
C 0.26 -0.79 2.00
H -0.43 -1.90 0.27
C -0.90 -1.36 2.81
H -0.55 0.86 -2.33
H 1.17 -1.24 2.40
H 0.34 0.28 2.19
H -0.84 -2.44 2.84
H 3.84 1.96 -2.44
H 1.85 -0.80 -2.02
O 1.50 2.30 -1.90
H -0.51 -0.89 -2.15
H 0.19 1.08 0.05
C -2.37 0.56 1.31

Frequencies (harmonic, cm-1): 37, 48, 72, 96, 116, 200, 222, 265, 286, 310, 317, 357, 386, 406, 447, 467, 527, 543, 577, 652, 678, 716, 767, 786, 822, 854, 874, 901, 946, 968, 1009, 1045, 1065, 1090, 1100, 1104, 1149, 1160, 1177, 1206, 1239, 1259, 1269, 1295, 1322, 1327, 1338, 1348, 1357, 1392, 1400, 1408, 1423, 1466, 1473, 1482, 1487, 1491, 1507, 1554, 1638, 1776, 3013, 3018, 3029, 3034, 3049, 3050, 3054, 3062, 3068, 3074, 3099, 3106, 3114, 3580, 3647, 3695
Zero-point energy: 644.1 kJ/mol
Entropy at 298.15 K (vibrations below 60 cm^-1 counted as 60): 470.4 J/(mol K)
Rotational constants (GHz): 1.858, 0.372, 0.343